# Calculated geometry and vibrations (gas phase, Å, at the energy minimum)

## C=C[C@]1(NC(=O)N(C)[C@]2(C)CN[C@@H](OC)C2)CCC[C@@H](P(C)C)C1, C18H34N3O2P

Harmonic vibrations (cm^-1): 17, 32, 35, 48, 56, 62, 74, 91, 108, 118, 123, 143, 163, 170, 176, 186, 196, 203, 209, 230, 236, 251, 262, 279, 284, 292, 322, 329, 347, 361, 373, 394, 408, 415, 430, 438, 453, 470, 485, 502, 506, 512, 574, 609, 625, 682, 687, 723, 732, 754, 770, 784, 806, 825, 853, 865, 871, 878, 880, 886, 897, 923, 941, 942, 950, 964, 967, 985, 999, 1018, 1028, 1037, 1040, 1048, 1081, 1085, 1105, 1114, 1118, 1125, 1127, 1145, 1159, 1165, 1175, 1184, 1190, 1198, 1220, 1228, 1238, 1256, 1279, 1281, 1296, 1305, 1312, 1316, 1322, 1326, 1330, 1342, 1348, 1365, 1376, 1381, 1384, 1387, 1388, 1399, 1416, 1453, 1454, 1466, 1471, 1474, 1476, 1481, 1485, 1488, 1490, 1494, 1495, 1496, 1497, 1502, 1513, 1515, 1522, 1523, 1536, 1541, 1683, 1714, 2998, 3009, 3013, 3015, 3019, 3022, 3025, 3027, 3032, 3033, 3050, 3058, 3059, 3068, 3078, 3082, 3085, 3091, 3108, 3110, 3112, 3115, 3123, 3124, 3130, 3131, 3142, 3144, 3145, 3175, 3185, 3230, 3469, 3603
Zero-point energy: 1348.0 kJ/mol
Entropy at 298.15 K (vibrations below 60 cm^-1 counted as 60): 734.5 J/(mol K)
Rotational constants (GHz): 0.515, 0.089, 0.083

58
C=C[C@]1(NC(=O)N(C)[C@]2(C)CN[C@@H](OC)C2)CCC[C@@H](P(C)C)C1 C18H34N3O2P
H -5.6374 -0.5675 -2.7933
C 1.9082 -0.9873 3.2469
C -0.1397 -2.3142 2.6530
H -1.8128 -0.4290 -4.7751
C -0.8792 0.9611 -3.3704
C -0.3840 0.6385 1.7671
H -0.7659 2.3454 2.9262
H -1.8827 1.9975 -1.7315
H 4.1978 -1.3416 6.2371
H -6.1433 -0.5210 -4.4972
H 3.1070 1.2172 4.7009
H -1.4164 0.5534 1.4513
H -1.1030 1.8072 -5.3061
H -0.7808 -1.6684 3.2597
P 3.6400 -1.0518 3.9013
C -0.2789 1.4955 -4.6649
C -1.8586 2.0405 -2.8171
H 0.2793 0.7331 -5.2081
H 2.4836 -0.9146 6.0716
H 1.6122 0.5521 -0.3666
H 2.0024 1.7142 -2.2430
O -1.3753 -0.1417 -0.9171
H -1.5254 -1.1344 -3.1758
H 0.3607 2.3621 -4.4964
N 0.8093 -0.0448 -0.2557
H 4.8471 0.8768 4.7386
C -0.2096 0.1401 -1.1703
C 3.9319 0.7468 4.1615
H -1.5662 3.0447 -3.1234
H 2.5508 -1.0943 1.2036
C -5.4882 -0.0722 -3.7563
H 2.1539 -0.0539 -2.2980
C 1.2519 -2.3678 3.2730
H -0.5929 -3.3063 2.6598
N -3.1823 1.7105 -3.3348
H -1.0814 -1.7591 0.7796
C -0.0302 1.6333 2.5800
N 0.1799 0.6256 -2.3939
C 0.5401 -0.3945 1.1528
H -3.4494 -0.0723 -2.2914
H 0.9858 1.7779 2.9226
H -3.2332 1.9761 -4.3146
H 0.5245 -2.4576 0.6106
H 1.3289 -0.3173 3.8906
H 3.0433 -2.5648 5.7223
C -3.2140 0.2395 -3.3116
H 1.7596 0.8384 -3.7485
C 1.9210 -0.4425 1.8175
C -1.8140 -0.2300 -3.7020
C -0.0892 -1.7910 1.2234
H 2.3723 0.5535 1.7866
H 4.0710 1.2534 3.2075
H -5.7244 0.9868 -3.6478
C 3.2961 -1.5088 5.6483
H 1.8752 -3.0729 2.7121
C 1.5933 0.7973 -2.6803
O -4.1603 -0.2597 -4.2120
H 1.1919 -2.7373 4.2977

## C=C(NC(=O)N1C[C@H](CB(O)O)[C@H](N)C1)n1cnnc1, C10H17BN6O3

Harmonic vibrations (cm^-1): 30, 47, 50, 68, 84, 94, 100, 116, 123, 180, 192, 200, 226, 239, 246, 293, 333, 340, 346, 382, 426, 472, 487, 495, 536, 537, 555, 612, 636, 646, 682, 687, 703, 712, 740, 797, 801, 813, 844, 850, 859, 870, 874, 891, 923, 950, 955, 996, 998, 1013, 1021, 1043, 1064, 1068, 1078, 1124, 1146, 1163, 1167, 1184, 1194, 1230, 1234, 1241, 1267, 1277, 1292, 1315, 1328, 1337, 1363, 1372, 1393, 1398, 1401, 1416, 1431, 1456, 1468, 1471, 1475, 1500, 1514, 1527, 1547, 1660, 1708, 1752, 3015, 3033, 3038, 3041, 3061, 3089, 3092, 3105, 3180, 3263, 3270, 3282, 3483, 3544, 3563, 3612, 3910
Zero-point energy: 791.1 kJ/mol
Entropy at 298.15 K (vibrations below 60 cm^-1 counted as 60): 586.6 J/(mol K)
Rotational constants (GHz): 0.563, 0.226, 0.211

37
C=C(NC(=O)N1C[C@H](CB(O)O)[C@H](N)C1)n1cnnc1 C10H17BN6O3
H 2.1213 0.1873 1.3671
C -1.4222 -2.3775 -1.4305
N -1.1519 -3.2364 -0.4885
H -2.4060 -2.1062 -1.7740
N 0.2284 -3.2686 -0.3457
C 0.2528 0.9481 -0.4270
H -1.1389 -1.2051 2.4726
N -1.1669 0.6154 -0.5492
N -1.1204 0.2030 -2.8418
H -2.3913 1.7168 0.7729
O 1.3179 0.5736 4.0203
H -2.6165 -0.0352 0.8262
C 0.8618 -0.7978 -3.7773
H 0.8876 0.0765 -0.6006
C -1.8753 0.7552 0.7201
H -1.6748 0.2973 -3.6772
H 0.1348 2.4734 1.0699
H 1.5000 -1.6604 -3.8823
C -0.7487 0.6688 1.7457
H 0.5373 1.7176 -1.1442
H -1.0265 1.1835 2.6646
B 1.9261 1.4216 3.1629
H -0.0161 -1.2196 1.3119
O -3.0848 0.6314 -1.7607
C -1.8747 0.5046 -1.6933
O 2.6365 2.4478 3.7209
H 0.8236 -0.1050 3.5255
C 0.7218 -2.4332 -1.2154
C 0.3924 1.4120 1.0292
N -0.3449 -0.6897 2.1128
C -0.1331 -0.7917 -2.8895
C 1.8040 1.2115 1.5871
H 1.7645 -2.2089 -1.3577
N -0.2723 -1.8334 -1.9384
H 1.0123 0.0542 -4.4200
H 2.4873 1.8647 1.0370
H 3.0549 3.0046 3.0665

## C#CC[C@](N)(O)C1CC1, C7H11NO

Harmonic vibrations (cm^-1): 75, 92, 128, 210, 273, 322, 337, 367, 379, 406, 432, 454, 521, 616, 645, 663, 773, 801, 836, 868, 882, 922, 947, 980, 1007, 1056, 1064, 1086, 1115, 1146, 1185, 1204, 1232, 1275, 1296, 1311, 1383, 1463, 1465, 1471, 1519, 1666, 2169, 3068, 3119, 3148, 3158, 3178, 3238, 3250, 3460, 3502, 3588, 3784
Zero-point energy: 445.8 kJ/mol
Entropy at 298.15 K (vibrations below 60 cm^-1 counted as 60): 395.4 J/(mol K)
Rotational constants (GHz): 3.642, 1.014, 0.965

20
C#CC[C@](N)(O)C1CC1 C7H11NO
H -1.0538 -0.9858 3.0986
C -0.8572 -1.1349 2.0485
C 0.9339 1.1821 -2.0622
H 0.5339 2.1027 -4.0959
C 0.7025 1.6715 -3.1403
H 0.6039 -2.1814 0.7723
H -1.0016 1.9526 -0.7808
H 1.2831 -1.6604 2.3906
C 0.5325 -1.5263 1.6273
C 0.0316 -0.1375 1.3682
C -0.2257 0.3286 -0.0435
N -0.9420 -0.6674 -0.8022
H -0.9358 -0.4248 -1.7853
H 0.4272 0.6500 1.9942
C 1.1212 0.5938 -0.7379
H -1.9070 -0.6847 -0.4999
H 1.6691 -0.3441 -0.8185
H 1.6983 1.2757 -0.1143
O -0.9413 1.5539 0.0937
H -1.6726 -1.5635 1.4874

## C=CCC[C@](O)(OC)c1ccc(N)cc1, C12H17NO2

Harmonic vibrations (cm^-1): 35, 44, 67, 90, 100, 131, 166, 184, 215, 226, 271, 277, 325, 338, 378, 394, 401, 418, 445, 492, 505, 537, 580, 610, 640, 649, 658, 707, 745, 829, 834, 843, 855, 912, 943, 951, 958, 968, 983, 1025, 1031, 1036, 1065, 1090, 1104, 1143, 1163, 1184, 1189, 1195, 1225, 1228, 1254, 1274, 1303, 1322, 1331, 1352, 1361, 1371, 1430, 1456, 1464, 1472, 1477, 1490, 1497, 1525, 1558, 1634, 1657, 1674, 1687, 3031, 3033, 3051, 3098, 3102, 3107, 3136, 3143, 3145, 3168, 3171, 3187, 3217, 3235, 3566, 3668, 3754
Zero-point energy: 716.5 kJ/mol
Entropy at 298.15 K (vibrations below 60 cm^-1 counted as 60): 515.9 J/(mol K)
Rotational constants (GHz): 1.445, 0.305, 0.296

32
C=CCC[C@](O)(OC)c1ccc(N)cc1 C12H17NO2
H 2.1348 -0.5994 -1.3526
C -1.0818 0.5186 -1.6497
H -1.7477 -0.3308 -1.6667
C -0.4292 0.0436 1.7325
H 3.1095 -1.5650 -0.2225
H 0.3087 4.1867 -3.7043
C -1.0024 -2.1475 2.8895
C 2.0987 -1.3302 -0.5431
C 0.0731 -0.4829 0.3851
H 0.0738 0.9920 1.9218
H -1.1214 -4.2546 2.8552
H 1.5626 1.7383 0.0534
H -0.9888 3.3919 -4.3663
H -2.0040 1.4628 -3.3408
C -0.4886 -3.3789 2.8696
N -0.5316 3.6671 -3.5130
H -0.4529 -0.3361 3.8281
H -2.0815 -2.0269 2.8760
H 0.8691 -1.1348 2.9851
C 0.7720 1.6823 -0.6838
C -0.1901 -0.8891 2.9228
O 1.4346 -0.8062 0.5966
H -0.6577 -2.2406 0.6903
C -0.0842 0.5819 -0.6829
C 0.6416 2.6905 -1.6261
H 0.5826 -3.5341 2.8769
H -1.4933 0.2589 1.6180
H 1.3176 3.5360 -1.6126
O -0.6502 -1.6115 -0.0401
C -0.3603 2.6242 -2.5978
C -1.2205 1.5273 -2.5962
H 1.6074 -2.2335 -0.9025

## NCOB(O)c1c[nH]cc1O, C5H9BN2O3

Harmonic vibrations (cm^-1): 49, 59, 102, 135, 170, 245, 310, 318, 330, 413, 464, 495, 505, 528, 552, 625, 637, 665, 676, 709, 747, 783, 824, 899, 924, 945, 1028, 1075, 1080, 1164, 1172, 1210, 1270, 1297, 1314, 1357, 1402, 1415, 1455, 1462, 1498, 1522, 1553, 1658, 1674, 3092, 3151, 3243, 3285, 3533, 3625, 3696, 3721, 3895
Zero-point energy: 418.4 kJ/mol
Entropy at 298.15 K (vibrations below 60 cm^-1 counted as 60): 427.9 J/(mol K)
Rotational constants (GHz): 2.320, 0.669, 0.540

20
NCOB(O)c1c[nH]cc1O C5H9BN2O3
H -2.1528 0.0028 1.3017
O 0.0136 -1.3389 -0.5839
C 1.1289 1.4091 -0.6791
H 0.3430 4.1612 0.6837
H -1.5693 -2.6394 -0.8217
H 2.1505 3.3789 -0.8957
H 1.4537 -0.2935 -1.3939
C 1.3828 2.7431 -0.4971
O 1.8621 0.5796 -1.4608
H -0.8146 -2.9979 1.3686
C -0.4288 2.2122 0.7176
H -1.2501 2.3989 1.3889
H 0.0165 -3.1774 -1.4157
C -0.0247 1.0446 0.0863
B -0.6256 -0.3674 0.1403
H 0.6642 -3.4885 0.8432
C -0.5062 -2.6862 -0.6008
O -1.7410 -0.7342 0.8517
N 0.4113 3.2142 0.3651
N -0.3134 -3.4215 0.6015

## NC[C@H]1NC[C@H]2CCC[C@H]2N1C(=O)N[C@@H]1CC[C@H](F)C1, C14H25FN4O

Harmonic vibrations (cm^-1): 21, 30, 50, 67, 72, 93, 96, 114, 129, 166, 193, 222, 244, 246, 279, 303, 343, 348, 364, 376, 395, 430, 440, 467, 485, 545, 556, 562, 621, 662, 687, 750, 771, 788, 799, 816, 821, 825, 859, 872, 880, 897, 910, 919, 929, 940, 970, 980, 989, 1000, 1008, 1025, 1031, 1042, 1053, 1067, 1078, 1092, 1100, 1113, 1130, 1159, 1176, 1204, 1207, 1210, 1213, 1226, 1237, 1244, 1249, 1273, 1290, 1297, 1305, 1312, 1322, 1324, 1328, 1336, 1344, 1353, 1360, 1362, 1367, 1383, 1385, 1396, 1407, 1414, 1424, 1441, 1472, 1486, 1496, 1497, 1501, 1502, 1510, 1516, 1524, 1546, 1659, 1709, 2950, 3019, 3032, 3045, 3047, 3053, 3056, 3060, 3072, 3073, 3081, 3084, 3098, 3101, 3108, 3110, 3113, 3117, 3126, 3129, 3140, 3503, 3524, 3592, 3614
Zero-point energy: 1052.0 kJ/mol
Entropy at 298.15 K (vibrations below 60 cm^-1 counted as 60): 590.3 J/(mol K)
Rotational constants (GHz): 0.534, 0.215, 0.178

45
NC[C@H]1NC[C@H]2CCC[C@H]2N1C(=O)N[C@@H]1CC[C@H](F)C1 C14H25FN4O
C -3.8060 -1.1111 0.4460
H -5.1214 -1.6498 2.1024
C 0.6081 1.0933 -0.2832
H -2.2137 -2.6318 0.3388
H 3.9241 2.0713 -0.1782
C 0.1697 1.3728 -1.7231
H -1.3804 -1.6471 2.7385
H -0.6967 3.2908 -1.2863
N 0.9065 -0.2889 0.0589
H 0.9005 0.9513 -2.4164
N 3.2343 0.1707 0.2998
H 2.5259 -0.6175 -2.2338
C 0.2008 2.8973 -1.7667
H 2.3301 -1.6553 0.6114
H -5.1117 0.0822 1.7751
H 2.2920 3.4899 -1.6075
C 1.4507 3.2795 -0.9451
H -2.7722 -2.7303 2.6465
H 1.6360 -2.0594 -1.7323
H 0.2270 3.2963 -2.7786
H 3.6915 -2.9744 -0.9767
H 1.8456 2.3212 0.9983
O 0.1788 -2.4188 0.3960
H 1.2816 4.1769 -0.3533
N -1.3765 -0.7652 0.2754
H -3.6352 -0.7298 3.8189
C -2.4002 -1.6631 0.7896
C -4.4947 -0.8134 1.7904
C -2.3801 -1.7629 2.3263
H 3.1377 1.2768 -1.5364
C 1.7838 2.0612 -0.0576
H 4.0563 -2.3425 -2.4244
C 2.2543 -0.8277 -0.0922
C 2.4835 -1.4134 -1.4903
N 3.7741 -2.1026 -1.4845
F -2.7400 0.5664 2.5711
H -0.1899 1.4400 0.3791
H -3.7030 -0.2034 -0.1462
H 4.1430 -0.2428 0.1286
H -0.8021 0.9407 -1.9552
H -1.5108 0.1965 0.5394
C 3.0990 1.4107 -0.4449
C -0.0763 -1.2267 0.2628
C -3.3474 -0.6891 2.7707
H -4.3764 -1.8187 -0.1514